Computed enthalpies of homolysis (isolated molecules, 298.15 K, some bonds left out, machine-learned potential, ±0.018 eV):

N#CC(O)S:

bond: radicals formed, enthalpy of homolysis (eV)
- C-C: [C]#N + O[CH]S, 4.638
- O-H: N#CC([O])S + hydrogen atom ([H]), 4.576
- S-H: N#CC(O)[S] + hydrogen atom ([H]), 3.851
- C-H: N#C[C](O)S + hydrogen atom ([H]), 3.683
- C-O: N#C[CH]S + hydroxyl radical ([OH]), 3.394
- C-S: N#C[CH]O + sulfanyl radical ([SH]), 2.609

NC(=O)C(O)S:

- N-H: [NH]C(=O)C(O)S + hydrogen atom ([H]), 4.937
- O-H: NC(=O)C([O])S + hydrogen atom ([H]), 4.557
- C-N: amino radical ([NH2]) + O=[C]C(O)S, 4.451
- S-H: NC(=O)C(O)[S] + hydrogen atom ([H]), 3.796
- C-H: NC(=O)[C](O)S + hydrogen atom ([H]), 3.591
- C-O: NC(=O)[CH]S + hydroxyl radical ([OH]), 3.584
- C-C: N[C]=O + O[CH]S, 3.549
- C-S: NC(=O)[CH]O + sulfanyl radical ([SH]), 2.651

NC(O)S:

- N-H: [NH]C(O)S + hydrogen atom ([H]), 4.353
- C-H: N[C](O)S + hydrogen atom ([H]), 3.953
- C-O: N[CH]S + hydroxyl radical ([OH]), 3.917
- S-H: NC(O)[S] + hydrogen atom ([H]), 3.829
- C-N: amino radical ([NH2]) + O[CH]S, 3.683
- C-S: N[CH]O + sulfanyl radical ([SH]), 3.096

Nc1ccc(C(O)S)cc1:

- C-H: Nc1[c]cc(C(O)S)cc1 + hydrogen atom ([H]), 4.907
- C-H: Nc1c[c]c(C(O)S)cc1 + hydrogen atom ([H]), 4.877
- C-N: amino radical ([NH2]) + OC(S)c1cc[c]cc1, 4.525
- O-H: Nc1ccc(C([O])S)cc1 + hydrogen atom ([H]), 4.458
- C-C: Nc1cc[c]cc1 + O[CH]S, 4.218
- N-H: [NH]c1ccc(C(O)S)cc1 + hydrogen atom ([H]), 3.923
- S-H: Nc1ccc(C(O)[S])cc1 + hydrogen atom ([H]), 3.761
- C-H: Nc1ccc([C](O)S)cc1 + hydrogen atom ([H]), 3.545
- C-O: Nc1ccc([CH]S)cc1 + hydroxyl radical ([OH]), 3.469
- C-S: Nc1ccc([CH]O)cc1 + sulfanyl radical ([SH]), 2.637